**Bonds broken and formed, calculated (gas phase, 298.15 K, bond dissociation enthalpies in kJ/mol, ±2 kJ/mol)**

COC(=O)CC=CCN(C)C + Cl (hydrogen chloride) → COC(=O)CCl + C=CCN(C)C; broken C-C in COC(=O)CC=CCN(C)C 407.2, Cl-H in Cl (hydrogen chloride) 431.1; formed C-Cl in COC(=O)CCl 318.9, C-H in C=CCN(C)C 465.3; ΔH 838.3 - 784.2 = 54.1 kJ/mol